# Vibrations of CN[C@H]1C[C@H](B(O)O[Si](C)(C)CCCO)[C@@H]1NC(C)=O, C12H27BN2O4Si (calculated, isolated molecules, harmonic)

Frequencies (harmonic, cm-1): 15, 22, 42, 52, 56, 64, 67, 76, 83, 84, 111, 117, 126, 141, 142, 160, 174, 189, 210, 212, 217, 225, 250, 256, 266, 294, 320, 338, 366, 384, 407, 437, 459, 511, 543, 554, 597, 600, 623, 657, 669, 679, 694, 699, 705, 731, 762, 803, 808, 814, 855, 866, 872, 883, 900, 929, 964, 973, 1012, 1015, 1023, 1031, 1037, 1056, 1060, 1089, 1099, 1115, 1136, 1151, 1174, 1178, 1185, 1204, 1216, 1246, 1253, 1262, 1280, 1286, 1293, 1296, 1302, 1319, 1350, 1366, 1380, 1391, 1394, 1408, 1422, 1427, 1451, 1456, 1460, 1460, 1466, 1470, 1480, 1493, 1495, 1499, 1500, 1504, 1525, 1536, 1562, 1735, 3002, 3010, 3024, 3028, 3028, 3032, 3048, 3051, 3054, 3054, 3068, 3072, 3079, 3091, 3097, 3109, 3112, 3117, 3119, 3120, 3129, 3135, 3150, 3507, 3626, 3838, 3841
Zero-point energy: 1053.5 kJ/mol
Entropy at 298.15 K (vibrations below 60 cm^-1 counted as 60): 723.1 J/(mol K)
Rotational constants (GHz): 0.464, 0.170, 0.141